Computed effects of one substituent (isolated molecules, 298.15 K, machine-learned potential, ±0.6 kcal/mol):

Bond dissociation enthalpy:

| substituent | molecule | product | bond dissociation enthalpy (kcal/mol) |
| --- | --- | --- | --- |
| trimethylsilyl | C[Si](C)(C)C1C=CCCC1 | C[Si](C)(C)C1C=CC[CH]C1 + [H] | 97.9 |
| dihydroxyboryl | OB(O)C1C=CCCC1 | OB(O)C1C=CC[CH]C1 + [H] | 98.2 |
| methylsulfonyl | CS(=O)(=O)C1C=CCCC1 | CS(=O)(=O)C1C=CC[CH]C1 + [H] | 98.2 |
| chloromethyl | ClCC1C=CCCC1 | ClCC1C=CC[CH]C1 + [H] | 98.4 |
| methoxymethyl | COCC1C=CCCC1 | COCC1C=CC[CH]C1 + [H] | 98.5 |
| phenoxy | C1=CC(Oc2ccccc2)CCC1 | [CH]1CC=CC(Oc2ccccc2)C1 + [H] | 98.5 |
| dimethylamino | CN(C)C1C=CCCC1 | CN(C)C1C=CC[CH]C1 + [H] | 98.5 |
| amino | NC1C=CCCC1 | NC1C=CC[CH]C1 + [H] | 98.7 |
| cyclopropyl | C1=CC(C2CC2)CCC1 | [CH]1CC=CC(C2CC2)C1 + [H] | 98.7 |
| allyl | C=CCC1C=CCCC1 | C=CCC1C=CC[CH]C1 + [H] | 98.7 |
| carbamoyl | NC(=O)C1C=CCCC1 | NC(=O)C1C=CC[CH]C1 + [H] | 98.7 |
| ethyl | CCC1C=CCCC1 | CCC1C=CC[CH]C1 + [H] | 98.7 |
| methyl | CC1C=CCCC1 | CC1C=CC[CH]C1 + [H] | 98.7 |
| carboxymethyl | O=C(O)CC1C=CCCC1 | O=C(O)CC1C=CC[CH]C1 + [H] | 98.7 |
| 4-aminophenyl | Nc1ccc(C2C=CCCC2)cc1 | Nc1ccc(C2C=CC[CH]C2)cc1 + [H] | 98.7 |
| 4-methylphenyl | Cc1ccc(C2C=CCCC2)cc1 | Cc1ccc(C2C=CC[CH]C2)cc1 + [H] | 98.7 |
| benzyl | C1=CC(Cc2ccccc2)CCC1 | [CH]1CC=CC(Cc2ccccc2)C1 + [H] | 98.7 |
| fluoro | FC1C=CCCC1 | FC1C=CC[CH]C1 + [H] | 98.8 |
| propynyl | CC#CC1C=CCCC1 | CC#CC1C=CC[CH]C1 + [H] | 98.8 |
| propargyl | C#CCC1C=CCCC1 | C#CCC1C=CC[CH]C1 + [H] | 98.8 |
| acetamido | CC(=O)NC1C=CCCC1 | CC(=O)NC1C=CC[CH]C1 + [H] | 98.8 |
| vinyl | C=CC1C=CCCC1 | C=CC1C=CC[CH]C1 + [H] | 98.8 |
| H | C1=CCCCC1 (cyclohexene) | [CH]1CC=CCC1 + [H] | 98.8 |
| ethynyl | C#CC1C=CCCC1 | C#CC1C=CC[CH]C1 + [H] | 98.8 |
| aminomethyl | NCC1C=CCCC1 | NCC1C=CC[CH]C1 + [H] | 98.8 |
| 2-thienyl | C1=CC(c2cccs2)CCC1 | [CH]1CC=CC(c2cccs2)C1 + [H] | 98.8 |
| isopropyl | CC(C)C1C=CCCC1 | CC(C)C1C=CC[CH]C1 + [H] | 98.8 |
| 4-pyridyl | C1=CC(c2ccncc2)CCC1 | [CH]1CC=CC(c2ccncc2)C1 + [H] | 98.8 |
| nitro | O=[N+]([O-])C1C=CCCC1 | O=[N+]([O-])C1C=CC[CH]C1 + [H] | 98.8 |
| difluoromethyl | FC(F)C1C=CCCC1 | FC(F)C1C=CC[CH]C1 + [H] | 98.8 |
| 4-cyanophenyl | N#Cc1ccc(C2C=CCCC2)cc1 | N#Cc1ccc(C2C=CC[CH]C2)cc1 + [H] | 98.9 |
| 4-nitrophenyl | O=[N+]([O-])c1ccc(C2C=CCCC2)cc1 | O=[N+]([O-])c1ccc(C2C=CC[CH]C2)cc1 + [H] | 98.9 |
| formyl | O=CC1C=CCCC1 | O=CC1C=CC[CH]C1 + [H] | 99.1 |
| 2-furyl | C1=CC(c2ccco2)CCC1 | [CH]1CC=CC(c2ccco2)C1 + [H] | 99.1 |
| acetyl | CC(=O)C1C=CCCC1 | CC(=O)C1C=CC[CH]C1 + [H] | 99.1 |
| hydroxymethyl | OCC1C=CCCC1 | OCC1C=CC[CH]C1 + [H] | 99.2 |
| methoxycarbonyl | COC(=O)C1C=CCCC1 | COC(=O)C1C=CC[CH]C1 + [H] | 99.2 |
| dimethylphosphino | CP(C)C1C=CCCC1 | CP(C)C1C=CC[CH]C1 + [H] | 99.2 |
| chloro | ClC1C=CCCC1 | ClC1C=CC[CH]C1 + [H] | 99.2 |
| carboxy | O=C(O)C1C=CCCC1 | O=C(O)C1C=CC[CH]C1 + [H] | 99.3 |

| substituent | molecule | product | bond dissociation enthalpy (kcal/mol) |
| --- | --- | --- | --- |
| cyclopropyl | O=C(O)CNS(=O)(=O)CC1CC1 | O=C(O)[CH]NS(=O)(=O)CC1CC1 + [H] | 84.0 |
| acetoxy | CC(=O)OCS(=O)(=O)NCC(=O)O | CC(=O)OCS(=O)(=O)N[CH]C(=O)O + [H] | 84.0 |
| hydroxy | O=C(O)CNS(=O)(=O)CO | O=C(O)[CH]NS(=O)(=O)CO + [H] | 84.2 |
| tert-butyl | CC(C)(C)CS(=O)(=O)NCC(=O)O | CC(C)(C)CS(=O)(=O)N[CH]C(=O)O + [H] | 84.6 |
| vinyl | C=CCS(=O)(=O)NCC(=O)O | C=CCS(=O)(=O)N[CH]C(=O)O + [H] | 84.6 |
| amino | NCS(=O)(=O)NCC(=O)O | NCS(=O)(=O)N[CH]C(=O)O + [H] | 85.0 |
| phenyl | O=C(O)CNS(=O)(=O)Cc1ccccc1 | O=C(O)[CH]NS(=O)(=O)Cc1ccccc1 + [H] | 85.1 |
| dimethylamino | CN(C)CS(=O)(=O)NCC(=O)O | CN(C)CS(=O)(=O)N[CH]C(=O)O + [H] | 85.2 |
| H | CS(=O)(=O)NCC(=O)O | CS(=O)(=O)N[CH]C(=O)O + [H] | 85.3 |
| isopropyl | CC(C)CS(=O)(=O)NCC(=O)O | CC(C)CS(=O)(=O)N[CH]C(=O)O + [H] | 85.5 |
| methyl | CCS(=O)(=O)NCC(=O)O | CCS(=O)(=O)N[CH]C(=O)O + [H] | 85.5 |
| methylthio | CSCS(=O)(=O)NCC(=O)O | CSCS(=O)(=O)N[CH]C(=O)O + [H] | 85.8 |
| bromo | O=C(O)CNS(=O)(=O)CBr | O=C(O)[CH]NS(=O)(=O)CBr + [H] | 86.0 |
| ethynyl | C#CCS(=O)(=O)NCC(=O)O | C#CCS(=O)(=O)N[CH]C(=O)O + [H] | 86.2 |
| mercapto | O=C(O)CNS(=O)(=O)CS | O=C(O)[CH]NS(=O)(=O)CS + [H] | 86.2 |
| hydroxymethyl | O=C(O)CNS(=O)(=O)CCO | O=C(O)[CH]NS(=O)(=O)CCO + [H] | 86.2 |
| chloro | O=C(O)CNS(=O)(=O)CCl | O=C(O)[CH]NS(=O)(=O)CCl + [H] | 86.3 |
| ethyl | CCCS(=O)(=O)NCC(=O)O | CCCS(=O)(=O)N[CH]C(=O)O + [H] | 86.3 |
| carboxy | O=C(O)CNS(=O)(=O)CC(=O)O | O=C(O)[CH]NS(=O)(=O)CC(=O)O + [H] | 86.7 |
| benzyl | O=C(O)CNS(=O)(=O)CCc1ccccc1 | O=C(O)[CH]NS(=O)(=O)CCc1ccccc1 + [H] | 87.0 |
| methoxy | COCS(=O)(=O)NCC(=O)O | COCS(=O)(=O)N[CH]C(=O)O + [H] | 87.0 |
| acetyl | CC(=O)CS(=O)(=O)NCC(=O)O | CC(=O)CS(=O)(=O)N[CH]C(=O)O + [H] | 87.1 |
| fluoro | O=C(O)CNS(=O)(=O)CF | O=C(O)[CH]NS(=O)(=O)CF + [H] | 87.1 |
| acetamido | CC(=O)NCS(=O)(=O)NCC(=O)O | CC(=O)NCS(=O)(=O)N[CH]C(=O)O + [H] | 87.1 |
| methylsulfonyl | CS(=O)(=O)CS(=O)(=O)NCC(=O)O | CS(=O)(=O)CS(=O)(=O)N[CH]C(=O)O + [H] | 87.2 |
| carbamoyl | NC(=O)CS(=O)(=O)NCC(=O)O | NC(=O)CS(=O)(=O)N[CH]C(=O)O + [H] | 87.2 |
| cyano | N#CCS(=O)(=O)NCC(=O)O | N#CCS(=O)(=O)N[CH]C(=O)O + [H] | 87.3 |
| formyl | O=CCS(=O)(=O)NCC(=O)O | O=CCS(=O)(=O)N[CH]C(=O)O + [H] | 87.6 |
| methoxycarbonyl | COC(=O)CS(=O)(=O)NCC(=O)O | COC(=O)CS(=O)(=O)N[CH]C(=O)O + [H] | 87.7 |
| trifluoromethyl | O=C(O)CNS(=O)(=O)CC(F)(F)F | O=C(O)[CH]NS(=O)(=O)CC(F)(F)F + [H] | 88.4 |
| nitro | O=C(O)CNS(=O)(=O)C[N+](=O)[O-] | O=C(O)[CH]NS(=O)(=O)C[N+](=O)[O-] + [H] | 88.9 |
| aminomethyl | NCCS(=O)(=O)NCC(=O)O | NCCS(=O)(=O)N[CH]C(=O)O + [H] | 89.3 |

Deprotonation enthalpy:

| substituent | molecule | product | deprotonation enthalpy (kcal/mol) |
| --- | --- | --- | --- |
| cyano | CS(=O)(=O)c1ccc2nc(C#N)[nH]c2c1 | CS(=O)(=O)c1ccc2nc(C#N)[n-]c2c1 | 312.9 |
| nitro | CS(=O)(=O)c1ccc2nc([N+](=O)[O-])[nH]c2c1 | CS(=O)(=O)c1ccc2nc([N+](=O)[O-])[n-]c2c1 | 313.5 |
| trifluoromethyl | CS(=O)(=O)c1ccc2nc(C(F)(F)F)[nH]c2c1 | CS(=O)(=O)c1ccc2nc(C(F)(F)F)[n-]c2c1 | 317.0 |
| methylsulfonyl | CS(=O)(=O)c1ccc2nc(S(C)(=O)=O)[nH]c2c1 | CS(=O)(=O)c1ccc2nc(S(C)(=O)=O)[n-]c2c1 | 317.0 |
| carboxy | CS(=O)(=O)c1ccc2nc(C(=O)O)[nH]c2c1 | CS(=O)(=O)c1ccc2nc(C(=O)O)[n-]c2c1 | 318.4 |
| fluoro | CS(=O)(=O)c1ccc2nc(F)[nH]c2c1 | CS(=O)(=O)c1ccc2nc(F)[n-]c2c1 | 319.0 |
| bromo | CS(=O)(=O)c1ccc2nc(Br)[nH]c2c1 | CS(=O)(=O)c1ccc2nc(Br)[n-]c2c1 | 319.7 |
| chloro | CS(=O)(=O)c1ccc2nc(Cl)[nH]c2c1 | CS(=O)(=O)c1ccc2nc(Cl)[n-]c2c1 | 319.9 |
| acetoxy | CC(=O)Oc1nc2ccc(S(C)(=O)=O)cc2[nH]1 | CC(=O)Oc1nc2ccc(S(C)(=O)=O)cc2[n-]1 | 321.7 |
| mercapto | CS(=O)(=O)c1ccc2nc(S)[nH]c2c1 | CS(=O)(=O)c1ccc2nc(S)[n-]c2c1 | 322.7 |
| formyl | CS(=O)(=O)c1ccc2nc(C=O)[nH]c2c1 | CS(=O)(=O)c1ccc2nc(C=O)[n-]c2c1 | 322.9 |
| hydroxymethyl | CS(=O)(=O)c1ccc2nc(CO)[nH]c2c1 | CS(=O)(=O)c1ccc2nc(CO)[n-]c2c1 | 323.0 |
| ethynyl | C#Cc1nc2ccc(S(C)(=O)=O)cc2[nH]1 | C#Cc1nc2ccc(S(C)(=O)=O)cc2[n-]1 | 323.7 |
| acetamido | CC(=O)Nc1nc2ccc(S(C)(=O)=O)cc2[nH]1 | CC(=O)Nc1nc2ccc(S(C)(=O)=O)cc2[n-]1 | 324.3 |
| methylthio | CSc1nc2ccc(S(C)(=O)=O)cc2[nH]1 | CSc1nc2ccc(S(C)(=O)=O)cc2[n-]1 | 325.5 |
| methoxycarbonyl | COC(=O)c1nc2ccc(S(C)(=O)=O)cc2[nH]1 | COC(=O)c1nc2ccc(S(C)(=O)=O)cc2[n-]1 | 325.7 |
| acetyl | CC(=O)c1nc2ccc(S(C)(=O)=O)cc2[nH]1 | CC(=O)c1nc2ccc(S(C)(=O)=O)cc2[n-]1 | 326.0 |
| hydroxy | CS(=O)(=O)c1ccc2nc(O)[nH]c2c1 | CS(=O)(=O)c1ccc2nc(O)[n-]c2c1 | 326.0 |
| vinyl | C=Cc1nc2ccc(S(C)(=O)=O)cc2[nH]1 | C=Cc1nc2ccc(S(C)(=O)=O)cc2[n-]1 | 326.4 |
| carbamoyl | CS(=O)(=O)c1ccc2nc(C(N)=O)[nH]c2c1 | CS(=O)(=O)c1ccc2nc(C(N)=O)[n-]c2c1 | 326.4 |
| amino | CS(=O)(=O)c1ccc2nc(N)[nH]c2c1 | CS(=O)(=O)c1ccc2nc(N)[n-]c2c1 | 327.5 |
| dimethylamino | CN(C)c1nc2ccc(S(C)(=O)=O)cc2[nH]1 | CN(C)c1nc2ccc(S(C)(=O)=O)cc2[n-]1 | 327.7 |
| H | CS(=O)(=O)c1ccc2nc[nH]c2c1 | CS(=O)(=O)c1ccc2nc[n-]c2c1 | 327.9 |
| methoxy | COc1nc2ccc(S(C)(=O)=O)cc2[nH]1 | COc1nc2ccc(S(C)(=O)=O)cc2[n-]1 | 328.0 |
| tert-butyl | CC(C)(C)c1nc2ccc(S(C)(=O)=O)cc2[nH]1 | CC(C)(C)c1nc2ccc(S(C)(=O)=O)cc2[n-]1 | 328.2 |
| aminomethyl | CS(=O)(=O)c1ccc2nc(CN)[nH]c2c1 | CS(=O)(=O)c1ccc2nc(CN)[n-]c2c1 | 328.5 |
| isopropyl | CC(C)c1nc2ccc(S(C)(=O)=O)cc2[nH]1 | CC(C)c1nc2ccc(S(C)(=O)=O)cc2[n-]1 | 328.6 |
| cyclopropyl | CS(=O)(=O)c1ccc2nc(C3CC3)[nH]c2c1 | CS(=O)(=O)c1ccc2nc(C3CC3)[n-]c2c1 | 328.6 |
| ethyl | CCc1nc2ccc(S(C)(=O)=O)cc2[nH]1 | CCc1nc2ccc(S(C)(=O)=O)cc2[n-]1 | 329.2 |
| methyl | Cc1nc2ccc(S(C)(=O)=O)cc2[nH]1 | Cc1nc2ccc(S(C)(=O)=O)cc2[n-]1 | 329.5 |